Bonds broken and formed (computed, isolated molecules, 298.15 K, bond dissociation enthalpies in kcal/mol, from a machine-learned potential, ±0.4 kcal/mol)

OC(CCl)CCl + CCl (chloromethane) → CC(O)(CCl)CCl + Cl (hydrogen chloride): ΔH -12.3 kcal/mol
  broken: C-H in OC(CCl)CCl 94.5, C-Cl in CCl (chloromethane) 83.6
  formed: C-C in CC(O)(CCl)CCl 87.4, H-Cl in Cl (hydrogen chloride) 103.0

OC(CS)CCl + C (methane) → CC(Cl)C(O)CS + [H][H] (hydrogen): ΔH 9.6 kcal/mol
  broken: C-H in OC(CS)CCl 98.3, C-H in C (methane) 104.7
  formed: C-C in CC(Cl)C(O)CS 89.3, H-H in [H][H] (hydrogen) 104.1